Reaction enthalpies from bond strengths, computed (isolated molecules, 298.15 K, bond dissociation enthalpies in kJ/mol, ±2 kJ/mol):

C#Cc1cc(CN)ccn1 + S → C#Cc1cc(S)ccn1 + CN: ΔH 25.1 kJ/mol
  broken: C-C in C#Cc1cc(CN)ccn1 400.3, S-H in S 380.5
  formed: C-S in C#Cc1cc(S)ccn1 367.9, C-H in CN 387.8